## Bond lengths and angles, computed (gas phase, atoms numbered as in the SMILES, hydrogens last)

### O=C(Cc1ccccc1)/N=C\Oc1ccccc1

bond	length (Å)
O1=C2	1.204
C2-C3	1.520
C3-C4	1.506
C4:C5	1.395
C5:C6	1.390
C6:C7	1.391
C7:C8	1.390
C8:C9	1.392
C2-N10	1.409
N10=C11	1.258
C11-O12	1.355
O12-C13	1.385
C13:C14	1.387
C14:C15	1.389
C15:C16	1.392
C16:C17	1.390
C17:C18	1.392
C9:C4	1.394
C18:C13	1.387

angle	value (degrees)
O1-C2-C3	123.3
O1-C2-N10	122.7
C3-C2-N10	113.7
C2-C3-C4	114.0
C3-C4-C5	120.1
C3-C4-C9	121.1
C5-C4-C9	118.8
C4-C5-C6	120.7
C5-C6-C7	120.1
C6-C7-C8	119.6
C7-C8-C9	120.1
C8-C9-C4	120.7
C2-N10-C11	120.1
N10-C11-O12	123.1

### NC[C@H]1C[C@H](Br)[C@H]2C[C@H](O[C@@H]3C[C@@H](F)C3)[C@@H]12

bond	length (Å)
N1-C2	1.461
C2-C3	1.519
C3-C4	1.532
C4-C5	1.525
C5-Br6	1.964
C5-C7	1.525
C7-C8	1.551
C8-C9	1.546
C9-O10	1.409
O10-C11	1.414
C11-C12	1.537
C12-C13	1.531
C13-F14	1.379
C13-C15	1.532
C9-C16	1.539
C16-C3	1.529
C16-C7	1.560
C15-C11	1.550

angle	value (degrees)
N1-C2-C3	110.1
C2-C3-C4	114.0
C2-C3-C16	114.3
C4-C3-C16	102.8
C3-C4-C5	104.4
C4-C5-Br6	109.3
C4-C5-C7	105.6
Br6-C5-C7	109.6
C5-C7-C8	115.0
C5-C7-C16	105.3
C8-C7-C16	89.6
C7-C8-C9	89.7
C8-C9-O10	116.9
C8-C9-C16	90.6

### NC[C@H]1C[C@H](Br)[C@H]2C[C@@H](O[C@@H]3C[C@H](F)C3)[C@H]12

bond	length (Å)
N1-C2	1.463
C2-C3	1.516
C3-C4	1.574
C4-C5	1.562
C5-Br6	1.952
C5-C7	1.500
C7-C8	1.540
C8-C9	1.552
C9-O10	1.396
O10-C11	1.407
C11-C12	1.532
C12-C13	1.530
C13-F14	1.380
C13-C15	1.530
C9-C16	1.556
C16-C3	1.522
C16-C7	1.520
C15-C11	1.548

angle	value (degrees)
N1-C2-C3	110.9
C2-C3-C4	111.6
C2-C3-C16	117.5
C4-C3-C16	99.9
C3-C4-C5	107.8
C4-C5-Br6	112.0
C4-C5-C7	101.1
Br6-C5-C7	115.4
C5-C7-C8	137.4
C5-C7-C16	101.1
C8-C7-C16	88.6
C7-C8-C9	85.3
C8-C9-O10	114.5
C8-C9-C16	86.9

### NC[C@H]1C[C@H](Br)[C@H]2C[C@@H](O[C@@H]3C[C@H](F)C3)[C@@H]12

bond	length (Å)
N1-C2	1.466
C2-C3	1.517
C3-C4	1.529
C4-C5	1.523
C5-Br6	1.965
C5-C7	1.518
C7-C8	1.550
C8-C9	1.529
C9-O10	1.406
O10-C11	1.409
C11-C12	1.533
C12-C13	1.530
C13-F14	1.380
C13-C15	1.530
C9-C16	1.562
C16-C3	1.538
C16-C7	1.568
C15-C11	1.548

angle	value (degrees)
N1-C2-C3	110.3
C2-C3-C4	113.8
C2-C3-C16	118.6
C4-C3-C16	104.8
C3-C4-C5	103.7
C4-C5-Br6	109.8
C4-C5-C7	104.5
Br6-C5-C7	110.2
C5-C7-C8	112.4
C5-C7-C16	106.8
C8-C7-C16	90.0
C7-C8-C9	89.8
C8-C9-O10	113.2
C8-C9-C16	91.0

### N#CCCO/C=C/[C@H]1CO1

bond	length (Å)
N1#C2	1.156
C2-C3	1.463
C3-C4	1.517
C4-O5	1.410
O5-C6	1.356
C6=C7	1.335
C7-C8	1.481
C8-C9	1.467
C9-O10	1.431
O10-C8	1.425

angle	value (degrees)
N1-C2-C3	178.7
C2-C3-C4	112.0
C3-C4-O5	107.3
C4-O5-C6	116.1
O5-C6-C7	127.2
C6-C7-C8	120.9
C7-C8-C9	122.1
C7-C8-O10	116.8
C9-C8-O10	59.3
C8-C9-O10	58.9
C9-O10-C8	61.8